Bonds broken and formed (calculated, isolated molecules, 298.15 K, bond dissociation enthalpies in kJ/mol, ±3 kJ/mol)

CC(=O)Oc1cc2cccc(C(C)=O)c2[nH]1 + ammonia, N → acetamide, CC(N)=O + CC(=O)c1cccc2cc(O)[nH]c12: ΔH -10.3 kJ/mol
  broken: C-O in CC(=O)Oc1cc2cccc(C(C)=O)c2[nH]1 250.8, N-H in ammonia, N 448.6
  formed: C-N in acetamide, CC(N)=O 410.2, O-H in CC(=O)c1cccc2cc(O)[nH]c12 299.5